Bond lengths and angles, calculated (gas phase, atoms numbered as in the SMILES, hydrogens last)

**CS[C@@H]1CCC[C@@H]1CN**

| bond | length (Å) |
| --- | --- |
| C1-S2 | 1.800 |
| S2-C3 | 1.820 |
| C3-C4 | 1.528 |
| C4-C5 | 1.538 |
| C5-C6 | 1.546 |
| C6-C7 | 1.535 |
| C7-C8 | 1.517 |
| C8-N9 | 1.462 |
| C7-C3 | 1.534 |

| angle | value (degrees) |
| --- | --- |
| C1-S2-C3 | 99.1 |
| S2-C3-C4 | 112.7 |
| S2-C3-C7 | 110.2 |
| C4-C3-C7 | 102.0 |
| C3-C4-C5 | 104.8 |
| C4-C5-C6 | 105.6 |
| C5-C6-C7 | 105.9 |
| C6-C7-C8 | 114.0 |
| C6-C7-C3 | 103.9 |
| C8-C7-C3 | 116.1 |
| C7-C8-N9 | 110.6 |

**CS[C@@H]1CCC[C@H]1CO**

| bond | length (Å) |
| --- | --- |
| C1-S2 | 1.802 |
| S2-C3 | 1.811 |
| C3-C4 | 1.529 |
| C4-C5 | 1.545 |
| C5-C6 | 1.545 |
| C6-C7 | 1.530 |
| C7-C8 | 1.516 |
| C8-O9 | 1.416 |
| C7-C3 | 1.531 |

| angle | value (degrees) |
| --- | --- |
| C1-S2-C3 | 101.9 |
| S2-C3-C4 | 115.5 |
| S2-C3-C7 | 117.7 |
| C4-C3-C7 | 103.8 |
| C3-C4-C5 | 104.6 |
| C4-C5-C6 | 105.8 |
| C5-C6-C7 | 105.5 |
| C6-C7-C8 | 113.3 |
| C6-C7-C3 | 101.3 |
| C8-C7-C3 | 115.3 |
| C7-C8-O9 | 113.5 |

**CS[C@@H]1CCC[C@@H]1Cc1ccccc1**

| bond | length (Å) |
| --- | --- |
| C1-S2 | 1.800 |
| S2-C3 | 1.821 |
| C3-C4 | 1.529 |
| C4-C5 | 1.542 |
| C5-C6 | 1.546 |
| C6-C7 | 1.533 |
| C7-C8 | 1.526 |
| C8-C9 | 1.505 |
| C9:C10 | 1.396 |
| C10:C11 | 1.390 |
| C11:C12 | 1.391 |
| C12:C13 | 1.390 |
| C13:C14 | 1.392 |
| C7-C3 | 1.533 |
| C14:C9 | 1.394 |

| angle | value (degrees) |
| --- | --- |
| C1-S2-C3 | 98.5 |
| S2-C3-C4 | 111.7 |
| S2-C3-C7 | 110.6 |
| C4-C3-C7 | 101.6 |
| C3-C4-C5 | 104.6 |
| C4-C5-C6 | 105.6 |
| C5-C6-C7 | 105.3 |
| C6-C7-C8 | 114.8 |
| C6-C7-C3 | 103.3 |
| C8-C7-C3 | 116.8 |
| C7-C8-C9 | 112.3 |
| C8-C9-C10 | 120.3 |
| C8-C9-C14 | 121.2 |
| C10-C9-C14 | 118.5 |